Conformers (calculated, gas phase, atoms numbered as in the SMILES, hydrogens last, machine-learned potential, ±0.4 kJ/mol):

CCOC/C(=C\c1nc(N)co1)c1ccc(CCO)s1

| conformer | shape | energy above the lowest (kJ/mol) |
| --- | --- | --- |
| 1 | C1-C2-O3-C4 180°; C2-O3-C4-C5 175°; O3-C4-C5-C6 -108°; C5-C6-C7-N8 5°; N8-C9-N10-H29 154° | 0.00 |
| 2 | C1-C2-O3-C4 178°; C2-O3-C4-C5 68°; O3-C4-C5-C6 -128°; C5-C6-C7-N8 -1°; N8-C9-N10-H29 -153° | 1.62 |
| 3 | C1-C2-O3-C4 -179°; C2-O3-C4-C5 73°; O3-C4-C5-C6 -119°; C5-C6-C7-N8 -2°; N8-C9-N10-H29 -26° | 5.57 |
| 4 | C1-C2-O3-C4 177°; C2-O3-C4-C5 68°; O3-C4-C5-C6 -121°; C5-C6-C7-N8 178°; N8-C9-N10-H29 25° | 6.35 |
| 5 | C1-C2-O3-C4 -102°; C2-O3-C4-C5 72°; O3-C4-C5-C6 -119°; C5-C6-C7-N8 3°; N8-C9-N10-H29 -153° | 7.40 |

CCOCC(=O)[C@H]1CCSC1

| conformer | shape | energy above the lowest (kJ/mol) |
| --- | --- | --- |
| 1 | C1-C2-O3-C4 -180°; C2-O3-C4-C5 -178°; O3-C4-C5-O6 -164°; C4-C5-C7-C8 68° | 0.00 |
| 2 | C1-C2-O3-C4 179°; C2-O3-C4-C5 176°; O3-C4-C5-O6 161°; C4-C5-C7-C8 175° | 0.07 |
| 3 | C1-C2-O3-C4 -76°; C2-O3-C4-C5 -180°; O3-C4-C5-O6 152°; C4-C5-C7-C8 -174° | 2.36 |
| 4 | C1-C2-O3-C4 70°; C2-O3-C4-C5 168°; O3-C4-C5-O6 153°; C4-C5-C7-C8 -175° | 2.43 |

CCOCC(=O)COC(=O)Cc1nn[nH]n1

| conformer | shape | energy above the lowest (kJ/mol) |
| --- | --- | --- |
| 1 | C1-C2-O3-C4 178°; C2-O3-C4-C5 -75°; O3-C4-C5-O6 149°; C4-C5-C7-O8 177°; C5-C7-O8-C9 -73° | 0.00 |
| 2 | C1-C2-O3-C4 176°; C2-O3-C4-C5 -75°; O3-C4-C5-O6 152°; C4-C5-C7-O8 175°; C5-C7-O8-C9 -72° | 0.68 |
| 3 | C1-C2-O3-C4 175°; C2-O3-C4-C5 -79°; O3-C4-C5-O6 150°; C4-C5-C7-O8 -173°; C5-C7-O8-C9 72° | 2.90 |
| 4 | C1-C2-O3-C4 72°; C2-O3-C4-C5 177°; O3-C4-C5-O6 -168°; C4-C5-C7-O8 176°; C5-C7-O8-C9 -73° | 3.08 |
| 5 | C1-C2-O3-C4 -70°; C2-O3-C4-C5 -166°; O3-C4-C5-O6 -163°; C4-C5-C7-O8 176°; C5-C7-O8-C9 -73° | 3.97 |

CCOCC(=O)N[C@H]1C[C@H](OC)[C@](C)(NCc2cncnn2)C1

| conformer | shape | energy above the lowest (kJ/mol) |
| --- | --- | --- |
| 1 | C1-C2-O3-C4 83°; C2-O3-C4-C5 86°; O3-C4-C5-O6 -168°; C4-C5-N7-C8 174°; C5-N7-C8-C9 68° | 0.00 |
| 2 | C1-C2-O3-C4 -82°; C2-O3-C4-C5 -83°; O3-C4-C5-O6 164°; C4-C5-N7-C8 179°; C5-N7-C8-C9 150° | 0.48 |
| 3 | C1-C2-O3-C4 82°; C2-O3-C4-C5 86°; O3-C4-C5-O6 -169°; C4-C5-N7-C8 177°; C5-N7-C8-C9 163° | 5.05 |
| 4 | C1-C2-O3-C4 179°; C2-O3-C4-C5 -178°; O3-C4-C5-O6 178°; C4-C5-N7-C8 175°; C5-N7-C8-C9 66° | 6.35 |
| 5 | C1-C2-O3-C4 179°; C2-O3-C4-C5 179°; O3-C4-C5-O6 177°; C4-C5-N7-C8 179°; C5-N7-C8-C9 157° | 7.08 |

CCOCC(=O)N[C@H]1C[C@H](OC)[C@@](C)(NCc2cncnn2)C1

| conformer | shape | energy above the lowest (kJ/mol) |
| --- | --- | --- |
| 1 | C1-C2-O3-C4 -175°; C2-O3-C4-C5 -179°; O3-C4-C5-O6 -170°; C4-C5-N7-C8 -173°; C5-N7-C8-C9 100° | 0.00 |
| 2 | C1-C2-O3-C4 179°; C2-O3-C4-C5 179°; O3-C4-C5-O6 175°; C4-C5-N7-C8 178°; C5-N7-C8-C9 129° | 9.56 |
| 3 | C1-C2-O3-C4 -180°; C2-O3-C4-C5 -165°; O3-C4-C5-O6 -175°; C4-C5-N7-C8 175°; C5-N7-C8-C9 165° | 16.59 |
| 4 | C1-C2-O3-C4 -71°; C2-O3-C4-C5 -170°; O3-C4-C5-O6 179°; C4-C5-N7-C8 176°; C5-N7-C8-C9 65° | 17.39 |
| 5 | C1-C2-O3-C4 -175°; C2-O3-C4-C5 84°; O3-C4-C5-O6 -165°; C4-C5-N7-C8 178°; C5-N7-C8-C9 -59° | 22.62 |

CCOCC(=O)N[C@H]1C[C@@H](OC)[C@](C)(NCc2cncnn2)C1

| conformer | shape | energy above the lowest (kJ/mol) |
| --- | --- | --- |
| 1 | C1-C2-O3-C4 -82°; C2-O3-C4-C5 -84°; O3-C4-C5-O6 166°; C4-C5-N7-C8 -179°; C5-N7-C8-C9 169° | 0.00 |
| 2 | C1-C2-O3-C4 70°; C2-O3-C4-C5 166°; O3-C4-C5-O6 175°; C4-C5-N7-C8 180°; C5-N7-C8-C9 -55° | 3.83 |
| 3 | C1-C2-O3-C4 69°; C2-O3-C4-C5 -104°; O3-C4-C5-O6 170°; C4-C5-N7-C8 -178°; C5-N7-C8-C9 -61° | 5.63 |
| 4 | C1-C2-O3-C4 -70°; C2-O3-C4-C5 109°; O3-C4-C5-O6 -172°; C4-C5-N7-C8 173°; C5-N7-C8-C9 72° | 12.22 |
| 5 | C1-C2-O3-C4 -73°; C2-O3-C4-C5 -173°; O3-C4-C5-O6 -178°; C4-C5-N7-C8 -177°; C5-N7-C8-C9 -58°; hydrogen bond N7-H···O3 2.08 Å | 12.33 |